# Reaction enthalpies from bond strengths, computed (isolated molecules, 298.15 K, bond dissociation enthalpies in kJ/mol, ±2 kJ/mol)

O=CCNC(=O)NCF + S → O=C(NCF)NCS + C=O
Broken: C-C in O=CCNC(=O)NCF 329.4, S-H in S 380.5
Formed: C-S in O=C(NCF)NCS 294.2, C-H in C=O 368.5
ΔH = 709.9 - 662.7 = 47.2 kJ/mol

CCCCC(C)C1CC1 + OO → CCCO + CC(CO)C1CC1
Broken: C-C in CCCCC(C)C1CC1 371.1, O-O in OO 209.5
Formed: C-O in CCCO 393.4, C-O in CC(CO)C1CC1 397.3
ΔH = 580.6 - 790.7 = -210.1 kJ/mol

NC=CC=CC(F)F + OO → NO + OC=CC=CC(F)F
Broken: N-C in NC=CC=CC(F)F 438.4, O-O in OO 209.5
Formed: N-O in NO 265.9, C-O in OC=CC=CC(F)F 463.4
ΔH = 647.9 - 729.3 = -81.4 kJ/mol